## Calculated conformers of NCONc1ccccc1Cl (isolated molecules, atoms numbered as in the SMILES, hydrogens last, from a machine-learned potential, ±0.4 kJ/mol)

conformer	shape	ΔE (kJ/mol)
1	H12-N1-C2-O3 59°; N1-C2-O3-N4 65°; C2-O3-N4-C5 -128°; O3-N4-C5-C6 25°	0.00
2	H12-N1-C2-O3 65°; N1-C2-O3-N4 -68°; C2-O3-N4-C5 -122°; O3-N4-C5-C6 26°	0.33
3	H12-N1-C2-O3 61°; N1-C2-O3-N4 177°; C2-O3-N4-C5 -120°; O3-N4-C5-C6 27°	5.46
4	H12-N1-C2-O3 75°; N1-C2-O3-N4 -62°; C2-O3-N4-C5 -68°; O3-N4-C5-C6 -36°	9.56
5	H12-N1-C2-O3 -94°; N1-C2-O3-N4 -66°; C2-O3-N4-C5 -162°; O3-N4-C5-C6 26°	10.60